Conformers, calculated (isolated molecules, atoms numbered as in the SMILES, hydrogens last, ±0.4 kJ/mol)

C=CCCC(=O)/C=C(/O)[C@H]1CO1

| conformer | shape | ΔE (kJ/mol) |
| --- | --- | --- |
| 1 | C1-C2-C3-C4 -118°; C2-C3-C4-C5 -70°; C3-C4-C5-O6 -10°; C4-C5-C7-C8 172°; C7-C8-O9-H21 174°; hydrogen bond O9-H···O12 1.92 Å | 0.00 |
| 2 | C1-C2-C3-C4 -118°; C2-C3-C4-C5 -176°; C3-C4-C5-O6 2°; C4-C5-C7-C8 173°; C7-C8-O9-H21 173°; hydrogen bond O9-H···O12 1.92 Å | 0.51 |
| 3 | C1-C2-C3-C4 -1°; C2-C3-C4-C5 -179°; C3-C4-C5-O6 0°; C4-C5-C7-C8 173°; C7-C8-O9-H21 173°; hydrogen bond O9-H···O12 1.92 Å | 1.15 |
| 4 | C1-C2-C3-C4 109°; C2-C3-C4-C5 -74°; C3-C4-C5-O6 -22°; C4-C5-C7-C8 171°; C7-C8-O9-H21 174°; hydrogen bond O9-H···O12 1.92 Å | 2.30 |

C=CCCC(=O)/C=C(\O)[C@H]1CO1

| conformer | shape | ΔE (kJ/mol) |
| --- | --- | --- |
| 1 | C1-C2-C3-C4 -114°; C2-C3-C4-C5 -67°; C3-C4-C5-O6 -18°; C4-C5-C7-C8 178°; C7-C8-O9-H21 1°; hydrogen bond O9-H···O6 1.65 Å | 0.00 |
| 2 | C1-C2-C3-C4 116°; C2-C3-C4-C5 177°; C3-C4-C5-O6 -8°; C4-C5-C7-C8 179°; C7-C8-O9-H21 0°; hydrogen bond O9-H···O6 1.66 Å | 0.55 |
| 3 | C1-C2-C3-C4 0°; C2-C3-C4-C5 -71°; C3-C4-C5-O6 -38°; C4-C5-C7-C8 179°; C7-C8-O9-H21 1°; hydrogen bond O9-H···O6 1.64 Å | 1.64 |
| 4 | C1-C2-C3-C4 -119°; C2-C3-C4-C5 58°; C3-C4-C5-O6 -119°; C4-C5-C7-C8 -177°; C7-C8-O9-H21 0°; hydrogen bond O9-H···O6 1.65 Å | 2.33 |
| 5 | C1-C2-C3-C4 4°; C2-C3-C4-C5 65°; C3-C4-C5-O6 -126°; C4-C5-C7-C8 -180°; C7-C8-O9-H21 0°; hydrogen bond O9-H···O6 1.64 Å | 3.01 |

C=CCCC(=O)/C=C(\O)CCO

| conformer | shape | ΔE (kJ/mol) |
| --- | --- | --- |
| 1 | C1-C2-C3-C4 -117°; C2-C3-C4-C5 -69°; C3-C4-C5-O6 -14°; C4-C5-C7-C8 178°; C7-C8-O9-H21 0°; hydrogen bond O9-H···O6 1.63 Å | 0.00 |
| 2 | C1-C2-C3-C4 -1°; C2-C3-C4-C5 179°; C3-C4-C5-O6 -6°; C4-C5-C7-C8 178°; C7-C8-O9-H21 0°; hydrogen bond O9-H···O6 1.63 Å | 1.21 |
| 3 | C1-C2-C3-C4 118°; C2-C3-C4-C5 179°; C3-C4-C5-O6 -90°; C4-C5-C7-C8 -177°; C7-C8-O9-H21 0°; hydrogen bond O9-H···O6 1.61 Å | 2.49 |
| 4 | C1-C2-C3-C4 0°; C2-C3-C4-C5 -180°; C3-C4-C5-O6 -96°; C4-C5-C7-C8 -176°; C7-C8-O9-H21 0°; hydrogen bond O9-H···O6 1.62 Å | 3.33 |
| 5 | C1-C2-C3-C4 -113°; C2-C3-C4-C5 67°; C3-C4-C5-O6 53°; C4-C5-C7-C8 179°; C7-C8-O9-H21 -1°; hydrogen bond O9-H···O6 1.63 Å | 3.37 |

C=CCCC(=O)/C=C(\O)[N+](=O)[O-]

| conformer | shape | ΔE (kJ/mol) |
| --- | --- | --- |
| 1 | C1-C2-C3-C4 0°; C2-C3-C4-C5 -180°; C3-C4-C5-O6 0°; C4-C5-C7-C8 -180°; C7-C8-O9-H21 0°; hydrogen bond O9-H···O6 1.65 Å | 0.00 |
| 2 | C1-C2-C3-C4 -1°; C2-C3-C4-C5 -71°; C3-C4-C5-O6 -31°; C4-C5-C7-C8 178°; C7-C8-O9-H21 0°; hydrogen bond O9-H···O6 1.63 Å | 0.83 |
| 3 | C1-C2-C3-C4 -114°; C2-C3-C4-C5 64°; C3-C4-C5-O6 75°; C4-C5-C7-C8 177°; C7-C8-O9-H21 0°; hydrogen bond O9-H···O6 1.62 Å | 1.04 |
| 4 | C1-C2-C3-C4 5°; C2-C3-C4-C5 65°; C3-C4-C5-O6 -128°; C4-C5-C7-C8 180°; C7-C8-O9-H21 -1°; hydrogen bond O9-H···O6 1.64 Å | 1.98 |

C=CCCC(=O)/C=C(/O)c1ccc(N)cc1

| conformer | shape | ΔE (kJ/mol) |
| --- | --- | --- |
| 1 | C1-C2-C3-C4 -119°; C2-C3-C4-C5 -178°; C3-C4-C5-O6 0°; C4-C5-C7-C8 -177°; C7-C8-O9-H25 169° | 0.00 |
| 2 | C1-C2-C3-C4 -119°; C2-C3-C4-C5 -177°; C3-C4-C5-O6 0°; C4-C5-C7-C8 -173°; C7-C8-O9-H25 170° | 1.04 |
| 3 | C1-C2-C3-C4 0°; C2-C3-C4-C5 -177°; C3-C4-C5-O6 22°; C4-C5-C7-C8 -10°; C7-C8-O9-H25 -7° | 2.17 |
| 4 | C1-C2-C3-C4 -110°; C2-C3-C4-C5 68°; C3-C4-C5-O6 48°; C4-C5-C7-C8 -26°; C7-C8-O9-H25 -8° | 3.00 |
| 5 | C1-C2-C3-C4 -114°; C2-C3-C4-C5 -67°; C3-C4-C5-O6 -18°; C4-C5-C7-C8 9°; C7-C8-O9-H25 -170° | 3.76 |

C=CCCC(=O)/C=C(\O)c1ccc(N)cc1

| conformer | shape | ΔE (kJ/mol) |
| --- | --- | --- |
| 1 | C1-C2-C3-C4 -115°; C2-C3-C4-C5 -66°; C3-C4-C5-O6 -25°; C4-C5-C7-C8 179°; C7-C8-O9-H25 0°; hydrogen bond O9-H···O6 1.61 Å | 0.00 |
| 2 | C1-C2-C3-C4 -118°; C2-C3-C4-C5 -179°; C3-C4-C5-O6 1°; C4-C5-C7-C8 -179°; C7-C8-O9-H25 0°; hydrogen bond O9-H···O6 1.62 Å | 0.76 |
| 3 | C1-C2-C3-C4 -110°; C2-C3-C4-C5 67°; C3-C4-C5-O6 49°; C4-C5-C7-C8 -180°; C7-C8-O9-H25 0°; hydrogen bond O9-H···O6 1.59 Å | 0.99 |
| 4 | C1-C2-C3-C4 0°; C2-C3-C4-C5 -179°; C3-C4-C5-O6 4°; C4-C5-C7-C8 -180°; C7-C8-O9-H25 0°; hydrogen bond O9-H···O6 1.62 Å | 1.43 |
| 5 | C1-C2-C3-C4 -1°; C2-C3-C4-C5 179°; C3-C4-C5-O6 -77°; C4-C5-C7-C8 -178°; C7-C8-O9-H25 0°; hydrogen bond O9-H···O6 1.59 Å | 2.59 |